Electron affinities of radicals, computed (isolated molecules, 298.15 K, machine-learned potential, ±2 kJ/mol)

radical: anion; electron affinity (kJ/mol)
C=CC1C[N]SC1C: C=CC1C[N-]SC1C; 77
C=CC1CCOC1N[O]: C=CC1CCOC1N[O-]; 87
C=CC1CCOC1[N]O: C=CC1CCOC1[N-]O; 96
C=CC1C[N]CO1: C=CC1C[N-]CO1; 113
C=CC1COC[C]1C#N: C=CC1COC[C-]1C#N; 165